Computed tautomers (gas phase, 298.15 K, machine-learned potential, ±1.9 kJ/mol):

tautomer A: tautomer B; ΔH (A to B) (kJ/mol); ΔG (A to B) (kJ/mol)
NC(O)=CNC(O)=C(N)F: NC(=O)CNC(=O)C(N)F; -234.4; -231.5
N=C(F)C(O)NCC(N)=O: NC(=O)CNC(=O)C(N)F; -81.9; -80.9
N=C(O)CNC(O)=C(N)F: NC(=O)CNC(=O)C(N)F; -185.8; -184.4
N=C(O)CN=C(O)C(N)F: NC(=O)CNC(=O)C(N)F; -111.6; -112.5